Tautomers (calculated, isolated molecules, 298.15 K, machine-learned potential, ±2 kJ/mol):

tautomer A	tautomer B	ΔH (A to B) (kJ/mol)	ΔG (A to B) (kJ/mol)	B at equilibrium (%)
CC(=O)NCN=C(O)NC=CO	CC(=O)NCNC(=O)NCC=O	-99.6	-103.6	>99
CC(O)=NCNC(=O)NCC=O	CC(=O)NCNC(=O)NCC=O	-48.7	-53.7	>99
CC(O)=NCNC(O)=NCC=O	CC(=O)NCNC(=O)NCC=O	-115.5	-122.7	>99
C=C(O)NCNC(O)=NCC=O	CC(=O)NCNC(=O)NCC=O	-178.3	-183.6	>99